Geometry and vibrations (calculated, isolated molecules, Å, at the energy minimum)

**CC(C)(C)C/C(CC#N)=N/O, C8H14N2O**

Frequencies (harmonic, cm-1): 32, 66, 88, 136, 153, 233, 253, 270, 292, 296, 311, 326, 364, 379, 388, 403, 424, 469, 515, 578, 653, 752, 816, 895, 926, 941, 954, 956, 964, 984, 993, 1056, 1069, 1180, 1225, 1246, 1276, 1280, 1318, 1329, 1358, 1402, 1405, 1406, 1433, 1452, 1483, 1488, 1491, 1495, 1512, 1517, 1525, 1692, 2303, 3025, 3027, 3032, 3049, 3064, 3098, 3101, 3102, 3105, 3106, 3108, 3116, 3117, 3848
Zero-point energy: 133.9 kcal/mol
Entropy at 298.15 K (vibrations below 60 cm^-1 counted as 60): 457.3 J/(mol K)
Rotational constants (GHz): 1.231, 0.928, 0.614

25
CC(C)(C)C/C(CC#N)=N/O C8H14N2O
H 1.07 0.87 -1.39
O 1.88 1.89 2.23
H 1.60 -1.33 0.64
C -0.42 -1.26 -2.16
H -1.35 -0.77 -2.45
H 0.35 -0.98 -2.88
H -0.57 -2.34 -2.23
H -0.86 -1.05 1.26
C -0.02 -0.87 -0.74
C -0.57 1.76 1.54
H 2.83 1.92 2.34
H -0.28 2.73 1.93
N -2.92 1.98 0.41
H -1.31 -2.34 0.16
H -0.65 1.10 2.40
C 1.27 -1.60 -0.37
C -1.13 -1.27 0.22
C 0.22 0.66 -0.74
H -2.06 -0.75 -0.00
C 0.51 1.26 0.60
H 1.11 -2.67 -0.40
H -0.65 1.15 -1.17
H 2.08 -1.35 -1.06
C -1.88 1.88 0.91
N 1.74 1.34 0.95

**CC(C)=NO, C3H7NO**

Frequencies (harmonic, cm-1): 85, 199, 300, 305, 367, 394, 510, 602, 819, 955, 973, 992, 1080, 1104, 1289, 1381, 1409, 1423, 1486, 1488, 1490, 1496, 1718, 3038, 3052, 3100, 3121, 3146, 3152, 3852
Zero-point energy: 63.4 kcal/mol
Entropy at 298.15 K (vibrations below 60 cm^-1 counted as 60): 322.1 J/(mol K)
Rotational constants (GHz): 8.748, 4.156, 2.918

12
CC(C)=NO C3H7NO
H -0.58 1.47 1.15
H 0.36 0.17 1.92
H 0.83 -1.98 0.43
H -0.29 1.91 -2.30
H -0.31 -2.10 -0.93
C -0.04 -0.13 -0.16
H 1.14 1.34 0.84
N -0.22 0.31 -1.35
C -0.11 -1.61 0.02
C 0.24 0.76 1.01
H -0.89 -1.87 0.73
O -0.13 1.72 -1.37

**CC(C)/C(CC(C)(C)C)=N\O, C9H19NO**

Frequencies (harmonic, cm-1): 31, 86, 105, 131, 191, 222, 230, 238, 248, 265, 280, 293, 307, 318, 346, 373, 390, 407, 412, 450, 474, 622, 728, 750, 768, 896, 917, 930, 942, 952, 954, 961, 981, 986, 1052, 1064, 1127, 1139, 1156, 1201, 1238, 1253, 1282, 1322, 1351, 1359, 1369, 1398, 1402, 1405, 1419, 1427, 1432, 1476, 1486, 1489, 1491, 1494, 1504, 1506, 1511, 1515, 1523, 1525, 1700, 3018, 3022, 3026, 3031, 3038, 3042, 3057, 3087, 3095, 3100, 3102, 3106, 3107, 3109, 3112, 3119, 3142, 3156, 3846
Zero-point energy: 170.3 kcal/mol
Entropy at 298.15 K (vibrations below 60 cm^-1 counted as 60): 471.1 J/(mol K)
Rotational constants (GHz): 1.664, 0.687, 0.622

30
CC(C)/C(CC(C)(C)C)=N\O C9H19NO
C -0.77 -0.96 -0.18
C 1.30 -0.74 2.70
C 0.83 -0.04 -1.93
C -0.62 -0.35 -1.59
H -1.07 -1.01 -3.60
H 1.36 2.01 0.57
H 1.22 1.97 2.32
H -1.85 1.56 3.00
H -0.58 -2.31 -2.52
H 1.63 -0.51 0.61
H -1.82 -1.24 -0.04
H 0.97 -1.78 2.62
H -0.18 -1.88 -0.13
H -1.40 1.32 -2.72
H 0.76 -0.27 3.52
H 2.70 1.41 1.54
H -1.09 1.69 -1.02
H 1.24 0.74 -1.29
H 2.37 -0.74 2.95
C 1.07 0.01 1.39
O -1.00 1.26 2.68
H -2.20 -1.62 -2.38
C 1.62 1.44 1.46
C -1.15 -1.38 -2.58
H 0.91 0.30 -2.96
N -1.38 0.47 1.57
H -2.50 0.73 -1.46
C -1.45 0.92 -1.70
H 1.46 -0.93 -1.83
C -0.39 -0.08 0.98

**CC(C)/C(CCC(=O)O)=N\O, C7H13NO3**

Frequencies (harmonic, cm-1): 34, 50, 52, 78, 191, 197, 234, 247, 263, 271, 304, 318, 390, 408, 458, 523, 557, 599, 608, 647, 670, 739, 825, 912, 938, 939, 972, 989, 1013, 1032, 1099, 1141, 1168, 1196, 1224, 1251, 1278, 1325, 1341, 1355, 1392, 1404, 1420, 1427, 1434, 1466, 1469, 1495, 1500, 1513, 1518, 1709, 1816, 3036, 3037, 3047, 3061, 3083, 3086, 3109, 3114, 3118, 3131, 3137, 3771, 3846
Zero-point energy: 127.2 kcal/mol
Entropy at 298.15 K (vibrations below 60 cm^-1 counted as 60): 460.5 J/(mol K)
Rotational constants (GHz): 1.665, 0.682, 0.622

24
CC(C)/C(CCC(=O)O)=N\O C7H13NO3
H -2.22 0.98 2.08
H 0.98 2.37 -0.91
O 1.47 -2.18 0.29
C 1.47 0.25 -0.80
C -0.50 0.82 0.79
H 2.28 1.99 0.23
C -2.45 -0.74 0.90
H -0.00 1.63 1.34
C 0.83 -0.10 -2.14
H -0.11 0.43 -2.27
H 1.49 0.18 -2.96
H 0.63 -1.17 -2.21
H -1.14 -0.34 2.52
H 2.38 -0.34 -0.68
H 2.59 1.95 -1.50
O -3.10 -1.60 1.71
H 1.33 -2.98 0.79
O -2.60 -0.73 -0.30
H -3.66 -2.14 1.13
H -0.98 1.28 -0.08
C -1.57 0.20 1.67
C 0.53 -0.16 0.31
N 0.50 -1.32 0.83
C 1.85 1.73 -0.73

**CC(C)/C(CCO)=N\O, C6H13NO2**

Frequencies (harmonic, cm-1): 54, 65, 149, 199, 210, 239, 259, 277, 287, 307, 381, 406, 441, 516, 544, 601, 643, 731, 882, 909, 937, 939, 981, 1004, 1040, 1083, 1110, 1145, 1197, 1216, 1244, 1276, 1339, 1354, 1387, 1402, 1404, 1420, 1428, 1438, 1462, 1497, 1501, 1510, 1513, 1519, 1701, 3027, 3031, 3035, 3038, 3071, 3081, 3105, 3108, 3116, 3119, 3130, 3795, 3846
Zero-point energy: 121.0 kcal/mol
Entropy at 298.15 K (vibrations below 60 cm^-1 counted as 60): 418.0 J/(mol K)
Rotational constants (GHz): 2.073, 1.137, 0.896

22
CC(C)/C(CCO)=N\O C6H13NO2
O -0.40 -1.43 -2.11
C -0.15 -0.43 -0.13
C 0.34 -0.40 1.29
O 2.22 -1.94 1.03
C -0.78 0.80 -0.74
H 1.03 0.44 1.40
C 1.03 -1.67 1.75
H 1.05 1.96 -0.70
H -0.19 -2.31 -2.44
H 0.33 -2.51 1.68
H -0.13 2.52 -1.88
H -1.48 0.46 -1.50
H 1.32 -1.56 2.79
H -2.32 1.06 0.79
N 0.06 -1.51 -0.78
H 1.94 -2.12 0.13
H 0.80 1.05 -2.20
H -0.51 -0.20 1.95
C -1.55 1.64 0.28
C 0.31 1.63 -1.42
H -2.03 2.47 -0.22
H -0.88 2.05 1.04